Enthalpies of homolysis (calculated, gas phase, 298.15 K, ±0.4 kcal/mol)

O=CCSCC(=O)O:

bond: radicals formed, enthalpy of homolysis (kcal/mol)
O-H: [O]C(=O)CSCC=O + [H], 109.3
C-O: O=[C]CSCC=O + [OH], 108.1
C-H: O=[C]CSCC(=O)O + [H], 90.1
C-H: O=CCS[CH]C(=O)O + [H], 87.0
C-H: O=C[CH]SCC(=O)O + [H], 84.5
C-C: [CH2]SCC=O + O=[C]O, 84.4
C-C: [CH]=O + [CH2]SCC(=O)O, 76.9
C-S: O=CC[S] + [CH2]C(=O)O, 69.6
C-S: [CH2]C=O + O=C(O)C[S], 68.3

N#CC=CC=N:

C-C: [C]#N + [CH]=CC=N, 131.8
C-H: N#CC=[C]C=N + [H], 109.4
C-H: N#C[C]=CC=N + [H], 107.4
C-C: [CH]=CC#N + [CH]=N, 105.2
N-H: [N]=CC=CC#N + [H], 92.1
C-H: N#CC=C[C]=N + [H], 90.3

CC(C)C(O)Cl:

O-H: CC(C)C([O])Cl + [H], 105.6
C-H: [CH2]C(C)C(O)Cl + [H], 102.3
C-O: CC(C)[CH]Cl + [OH], 96.6
C-H: C[C](C)C(O)Cl + [H], 95.3
C-H: CC(C)[C](O)Cl + [H], 94.8
C-C: [CH3] + C[CH]C(O)Cl, 88.0
C-C: C[CH]C + O[CH]Cl, 87.0
C-Cl: CC(C)[CH]O + [Cl], 85.0